Computed conformers (gas phase, atoms numbered as in the SMILES, hydrogens last, machine-learned potential, ±0.4 kJ/mol):

C#Cc1nncc2nccc([C@@H](C)c3ccccc3)c12

conformer: shape | relative energy (kJ/mol)
1: C10-C11-C12-C13 -98°; C11-C12-C14-C15 75° | 0.0
2: C10-C11-C12-C13 -94°; C11-C12-C14-C15 70° | 0.0
3: C10-C11-C12-C13 -21°; C11-C12-C14-C15 -20° | 2.6
4: C10-C11-C12-C13 -20°; C11-C12-C14-C15 157° | 2.7

F[P@@H]COC(F)(F)F

1: F1-P2-C3-O4 58°; P2-C3-O4-C5 -176°; C3-O4-C5-F6 -59° | 0.0
2: F1-P2-C3-O4 -86°; P2-C3-O4-C5 180°; C3-O4-C5-F6 -180° | 0.1
3: F1-P2-C3-O4 -85°; P2-C3-O4-C5 -99°; C3-O4-C5-F6 176° | 4.1
4: F1-P2-C3-O4 -98°; P2-C3-O4-C5 81°; C3-O4-C5-F6 58° | 4.3
5: F1-P2-C3-O4 56°; P2-C3-O4-C5 110°; C3-O4-C5-F6 -57° | 4.4

N#Cc1ccc([C@@H](O)/C=C\C(N)=O)cc1

1: C5-C6-C7-O8 176°; C6-C7-O8-H19 -168°; C6-C7-C9-C10 168°; C9-C10-C11-N12 -163°; C10-C11-N12-H22 178°; hydrogen bond O8-H···O13 1.90 Å | 0.0
2: C5-C6-C7-O8 -19°; C6-C7-O8-H19 75°; C6-C7-C9-C10 -86°; C9-C10-C11-N12 174°; C10-C11-N12-H22 -3°; hydrogen bond O8-H···O13 1.72 Å | 4.9
3: C5-C6-C7-O8 6°; C6-C7-O8-H19 68°; C6-C7-C9-C10 -72°; C9-C10-C11-N12 164°; C10-C11-N12-H22 -7°; hydrogen bond O8-H···O13 1.78 Å | 5.3
4: C5-C6-C7-O8 148°; C6-C7-O8-H19 -65°; C6-C7-C9-C10 97°; C9-C10-C11-N12 169°; C10-C11-N12-H22 -10° | 5.7
5: C5-C6-C7-O8 161°; C6-C7-O8-H19 -172°; C6-C7-C9-C10 105°; C9-C10-C11-N12 166°; C10-C11-N12-H22 -7° | 6.8

C=CCCO[SiH3]

1: C1-C2-C3-C4 120°; C2-C3-C4-O5 64°; C3-C4-O5-Si6 -179° | 0.0
2: C1-C2-C3-C4 116°; C2-C3-C4-O5 177°; C3-C4-O5-Si6 178° | 0.4
3: C1-C2-C3-C4 119°; C2-C3-C4-O5 -66°; C3-C4-O5-Si6 171° | 1.9
4: C1-C2-C3-C4 116°; C2-C3-C4-O5 175°; C3-C4-O5-Si6 100° | 2.1
5: C1-C2-C3-C4 116°; C2-C3-C4-O5 179°; C3-C4-O5-Si6 -100° | 2.4

Fc1ccc(C/C=C\c2ccccc2)cc1

1: C4-C5-C6-C7 153°; C5-C6-C7-C8 107°; C7-C8-C9-C10 145° | 0.0
2: C4-C5-C6-C7 113°; C5-C6-C7-C8 131°; C7-C8-C9-C10 41° | 1.7
3: C4-C5-C6-C7 75°; C5-C6-C7-C8 -123°; C7-C8-C9-C10 -46° | 2.0
4: C4-C5-C6-C7 61°; C5-C6-C7-C8 113°; C7-C8-C9-C10 134° | 3.8
5: C4-C5-C6-C7 -68°; C5-C6-C7-C8 -97°; C7-C8-C9-C10 88° | 8.6

CP(C)C/C(=N/O)c1ccc(C(F)(F)F)cc1

1: C1-P2-C4-C5 -177°; P2-C4-C5-N6 93°; C5-N6-O7-H26 179°; C4-C5-C8-C9 -128°; C10-C11-C12-F13 158° | 0.0
2: C1-P2-C4-C5 -173°; P2-C4-C5-N6 108°; C5-N6-O7-H26 -176°; C4-C5-C8-C9 -54°; C10-C11-C12-F13 157° | 0.0
3: C1-P2-C4-C5 -178°; P2-C4-C5-N6 105°; C5-N6-O7-H26 -176°; C4-C5-C8-C9 123°; C10-C11-C12-F13 -168° | 0.1
4: C1-P2-C4-C5 -40°; P2-C4-C5-N6 103°; C5-N6-O7-H26 -175°; C4-C5-C8-C9 131°; C10-C11-C12-F13 70° | 0.4
5: C1-P2-C4-C5 83°; P2-C4-C5-N6 108°; C5-N6-O7-H26 -178°; C4-C5-C8-C9 121°; C10-C11-C12-F13 -60° | 1.3